## Conformers of CC(=O)NC(=S)NF (computed, gas phase, atoms numbered as in the SMILES, hydrogens last, from a machine-learned potential, ±0.4 kJ/mol)

conformer: shape, relative energy (kJ/mol)
1: C1-C2-N4-C5 -174°; C2-N4-C5-S6 165°; N4-C5-N7-F8 166°; hydrogen bond N7-H···O3 1.86 Å, 0.00
2: C1-C2-N4-C5 -2°; C2-N4-C5-S6 0°; N4-C5-N7-F8 28°, 4.17
3: C1-C2-N4-C5 -5°; C2-N4-C5-S6 153°; N4-C5-N7-F8 -44°, 18.66
4: C1-C2-N4-C5 175°; C2-N4-C5-S6 -145°; N4-C5-N7-F8 38°, 21.96